Geometry, computed (gas phase, Å, at the energy minimum)

32
C12H16FNO2
C 0.6101 1.2555 2.5859
H -0.5433 -0.4096 3.3282
H 2.7799 2.7697 1.8238
C 1.8229 3.1933 1.5194
C -0.9534 -0.6319 -2.3627
C -1.6801 -2.7188 -1.3851
N -2.6346 -3.7305 -1.2602
H -0.3340 -0.3970 1.5594
H 0.3709 1.9127 3.4232
C 0.9579 1.4978 -0.9525
C 0.2893 -0.7379 -1.7405
F -1.7080 0.8646 2.3045
H -0.1525 2.5136 1.0132
H 1.4853 -1.9503 -0.4387
C -1.9253 -1.6065 -2.1928
H -0.2265 -3.6923 -0.1401
H 1.9552 3.7452 0.5921
H 1.3183 0.7605 -2.8952
H -2.8821 -1.5077 -2.6889
H -1.1670 0.2303 -2.9813
H 2.3024 -0.0092 -1.6333
H 1.5493 0.7484 2.8193
C -0.4804 0.2224 2.4434
H -2.5536 -4.2720 -0.4159
C 1.3105 0.3634 -1.8833
C 0.7987 2.0955 1.3388
C 0.5301 -1.8499 -0.9379
H 1.4897 3.8876 2.2899
O 0.4428 2.5340 -1.2860
H -3.5817 -3.4227 -1.4047
O 1.2460 1.1725 0.3194
C -0.4367 -2.8310 -0.7613
SMILES: C[C@H](CCF)OC(=O)Cc1ccc(N)cc1

28
C9H16F2Si
C 0.0523 0.1954 -0.5182
H 0.4656 -2.4981 -0.0261
H -1.6515 2.6650 0.8144
C -1.9379 1.7105 1.2567
H 2.2696 -2.3774 0.2059
H -1.4970 -0.9072 3.0306
C 0.9286 1.1784 2.2025
H 0.6562 1.3653 3.2422
C -0.6439 0.7086 -1.5433
H 0.6874 -1.8444 -2.3990
C 1.3286 -0.5659 -0.6961
H 2.4938 -1.6948 -2.2199
C -0.2516 0.6497 -2.9804
H -2.2545 1.8993 2.2837
C 1.3922 -2.0244 -0.3137
C 1.5229 -1.6197 -1.7534
H -0.2532 -1.8046 2.1630
H 1.7644 0.4770 2.1994
H 1.2755 2.1193 1.7730
H -1.8542 -1.5964 1.4475
H -1.5685 1.2494 -1.3743
Si -0.5245 0.4921 1.2494
F -0.4990 1.8591 -3.5583
F -1.0218 -0.2592 -3.6510
C -1.0812 -1.1067 2.0411
H 2.2150 -0.0009 -0.4324
H 0.7900 0.4006 -3.1558
H -2.8032 1.3300 0.7125
SMILES: C[Si](C)(C)/C(=C/C(F)F)C1CC1

30
C10H17NOS
C 0.3882 0.6001 -1.5798
C 1.3546 1.6926 -1.1444
C -1.6140 -0.3812 1.6268
H 1.6856 2.2690 -2.0063
S 2.8434 1.0055 -0.3931
H 1.2513 -2.2842 2.0273
N -1.5562 0.3272 -3.0190
H -2.2567 0.1882 2.2992
H -0.1300 -2.6420 1.0056
H -1.8645 0.9868 -0.0269
C -0.7722 1.2174 -2.3459
H -2.2421 -1.1460 1.1591
C -1.0516 0.5309 0.5410
O -1.0190 2.4079 -2.3331
H 0.0689 -0.3089 2.9622
H 2.8375 -0.5074 1.4036
H 1.5999 0.7206 1.6304
H 0.9240 -0.0730 -2.2577
H 1.5358 -1.5861 -0.3590
H -0.9120 -1.7462 3.1485
C -0.4959 -1.0623 2.4073
H -2.2823 0.6983 -3.6044
H -1.2543 -0.6161 -3.1691
H -0.7488 -1.0524 -0.8358
H 0.8728 2.3891 -0.4609
C -0.1373 -0.2506 -0.4046
C 2.0380 0.0386 0.9018
C 1.0074 -0.9440 0.3526
C 0.4335 -1.8254 1.4674
H -0.5042 1.3537 1.0071
SMILES: NC(=O)[C@H]1CSC[C@H]2CCCC[C@H]21

30
C10H17NOS
H 3.1677 0.7157 -0.7003
N -3.6123 -0.2506 0.2478
H 2.2731 2.2965 0.9393
C -0.0608 -0.1725 0.1676
H 1.8500 -0.1709 -2.5997
H -1.1366 -1.7169 -0.8874
C 2.3496 0.0148 -0.5193
H 0.2167 -0.8473 0.9867
H 1.7275 0.9812 1.9805
O -2.2739 -1.3801 1.6705
C -0.3209 -1.0179 -1.0798
C 2.0870 -0.8299 -1.7592
C -1.3380 0.5548 0.6054
H 0.7079 -2.3581 -2.4216
C -2.4326 -0.4609 0.8887
C 1.1075 0.7897 -0.0783
H -1.6523 1.2330 -0.1942
H 0.8190 1.4735 -0.8862
H 2.9849 -1.3851 -2.0340
C -1.1390 1.3714 1.8835
H 2.6665 -0.6369 0.3019
S 0.0750 2.6845 1.6766
H -0.6465 -0.3564 -1.8913
H -2.0685 1.8582 2.1789
H -0.8351 0.7063 2.6927
H -4.3586 -0.9057 0.3947
C 1.4372 1.6284 1.1487
C 0.9218 -1.7809 -1.5210
H 1.1941 -2.4977 -0.7410
H -3.7102 0.4599 -0.4505
SMILES: NC(=O)[C@H]1CSC[C@H]2CCCC[C@@H]21

30
C10H17NOS
O 1.0794 -0.2212 -3.0662
H 2.2143 2.0531 0.8383
H 2.8300 -1.4831 -0.6412
C -2.0295 0.2424 1.5723
C 0.8351 -0.6294 -0.7143
H -0.1453 -0.7146 2.0061
H -0.4651 0.6921 2.9945
H -1.4753 0.3058 -1.8480
H -0.1753 2.1741 1.0623
C -1.3659 0.6453 -0.8165
H 0.6058 1.4403 -1.0775
H -3.2330 -0.2109 -0.1650
C 2.3307 -0.5444 -0.4013
H 0.0575 -2.4645 -3.4216
H -2.5848 -0.4093 2.2484
C 1.7104 1.3046 1.4531
H 2.7830 0.2424 -1.0064
N 0.1317 -2.1772 -2.4626
C 0.2534 1.1645 1.0246
H 1.7752 1.6245 2.4935
C 0.1168 0.7014 -0.4351
S 2.6463 -0.2364 1.3452
H 0.4038 -1.4287 -0.1082
H -1.7643 1.6635 -0.7814
C 0.6962 -0.9719 -2.1883
H -1.8590 -1.2712 0.0536
C -0.5610 0.2949 1.9811
H -2.4652 1.2420 1.6660
C -2.1829 -0.2290 0.1304
H -0.1630 -2.7990 -1.7357
SMILES: NC(=O)[C@H]1CSC[C@@H]2CCCC[C@@H]21